## Computed bond dissociation enthalpies (isolated molecules, 298.15 K, ±0.6 kcal/mol)

### N#CCC=CC(=O)CS

bond  radicals formed                              bond dissociation enthalpy (kcal/mol)
C-H   N#CC[C]=CC(=O)CS + [H] (hydrogen atom)       110.5
C-H   N#CCC=[C]C(=O)CS + [H] (hydrogen atom)       109.7
C-C   [C]#N + [CH2]C=CC(=O)CS                      102.1
C-C   [CH]=CCC#N + O=[C]CS                         97.1
C-C   [CH2]C#N + [CH]=CC(=O)CS                     93.7
S-H   N#CCC=CC(=O)C[S] + [H] (hydrogen atom)       87.4
C-H   N#C[CH]C=CC(=O)CS + [H] (hydrogen atom)      80.8
C-H   N#CCC=CC(=O)[CH]S + [H] (hydrogen atom)      79.9
C-C   N#CCC=C[C]=O + [CH2]S                        77.3
C-S   [CH2]C(=O)C=CCC#N + [SH] (sulfanyl radical)  67.3

### COc1ccc(C(CCCl)=NO)cc1

bond  radicals formed                                    bond dissociation enthalpy (kcal/mol)
C-H   COc1[c]cc(C(CCCl)=NO)cc1 + [H] (hydrogen atom)     112.7
C-H   COc1c[c]c(C(CCCl)=NO)cc1 + [H] (hydrogen atom)     112.2
C-C   COc1cc[c]cc1 + ON=[C]CCCl                          111.6
C-O   C[O] (methoxy radical) + ON=C(CCCl)c1cc[c]cc1      102.6
C-H   COc1ccc(C(C[CH]Cl)=NO)cc1 + [H] (hydrogen atom)    97.9
C-H   [CH2]Oc1ccc(C(CCCl)=NO)cc1 + [H] (hydrogen atom)   97.8
C-C   COc1ccc([C]=NO)cc1 + [CH2]CCl                      93.9
C-H   COc1ccc(C([CH]CCl)=NO)cc1 + [H] (hydrogen atom)    88.4
C-Cl  [CH2]CC(=NO)c1ccc(OC)cc1 + [Cl] (chlorine atom)    85.3
O-H   COc1ccc(C(CCCl)=N[O])cc1 + [H] (hydrogen atom)     84.3
C-C   [CH2]C(=NO)c1ccc(OC)cc1 + [CH2]Cl                  76.4
C-O   [CH3] (methyl radical) + [O]c1ccc(C(CCCl)=NO)cc1   63.6
N-O   COc1ccc(C(=[N])CCCl)cc1 + [OH] (hydroxyl radical)  62.9

### CC(=O)C(=S)Cc1ccc(F)cc1

bond  radicals formed                                    bond dissociation enthalpy (kcal/mol)
C-F   CC(=O)C(=S)Cc1cc[c]cc1 + [F] (fluorine atom)       126.6
C-H   CC(=O)C(=S)Cc1c[c]c(F)cc1 + [H] (hydrogen atom)    115.2
C-H   CC(=O)C(=S)Cc1[c]cc(F)cc1 + [H] (hydrogen atom)    114.0
C-H   [CH2]C(=O)C(=S)Cc1ccc(F)cc1 + [H] (hydrogen atom)  95.3
C-C   [CH2]C(=S)C(C)=O + Fc1cc[c]cc1                     85.0
C-H   CC(=O)C(=S)[CH]c1ccc(F)cc1 + [H] (hydrogen atom)   78.4
C-C   C[C]=O (acetyl radical) + Fc1ccc(C[C]=S)cc1        77.6
C-C   CC(=O)[C]=S + [CH2]c1ccc(F)cc1                     69.8
C-C   [CH3] (methyl radical) + O=[C]C(=S)Cc1ccc(F)cc1    67.8

### N=C(CCl)OCF

bond  radicals formed                       bond dissociation enthalpy (kcal/mol)
C-F   [CH2]OC(=N)CCl + [F] (fluorine atom)  115.2
N-H   [N]=C(CCl)OCF + [H] (hydrogen atom)   101.3
C-H   N=C(CCl)O[CH]F + [H] (hydrogen atom)  101.3
C-O   N=[C]CCl + [O]CF                      95.2
C-C   N=[C]OCF + [CH2]Cl                    92.5
C-H   N=C([CH]Cl)OCF + [H] (hydrogen atom)  91.5
C-O   N=C([O])CCl + [CH2]F                  87.1
C-Cl  [CH2]C(=N)OCF + [Cl] (chlorine atom)  77.4

### CC(C)(C)c1cnc(C(=O)O)cn1

bond  radicals formed                                     bond dissociation enthalpy (kcal/mol)
O-H   CC(C)(C)c1cnc(C([O])=O)cn1 + [H] (hydrogen atom)    112.4
C-O   CC(C)(C)c1cnc([C]=O)cn1 + [OH] (hydroxyl radical)   111.9
C-H   CC(C)(C)c1cnc(C(=O)O)[c]n1 + [H] (hydrogen atom)    109.2
C-H   CC(C)(C)c1[c]nc(C(=O)O)cn1 + [H] (hydrogen atom)    107.8
C-H   [CH2]C(C)(C)c1cnc(C(=O)O)cn1 + [H] (hydrogen atom)  102.5
C-C   CC(C)(C)c1cn[c]cn1 + O=[C]O                         101.5
C-C   C[C](C)C (tert-butyl radical) + O=C(O)c1cn[c]cn1    98.2
C-C   [CH3] (methyl radical) + C[C](C)c1cnc(C(=O)O)cn1    74.6

### COc1cccnc1C(=O)O

bond  radicals formed                             bond dissociation enthalpy (kcal/mol)
C-H   COc1c[c]cnc1C(=O)O + [H] (hydrogen atom)    113.4
C-H   COc1[c]ccnc1C(=O)O + [H] (hydrogen atom)    112.4
O-H   COc1cccnc1C([O])=O + [H] (hydrogen atom)    110.8
C-O   COc1cccnc1[C]=O + [OH] (hydroxyl radical)   110.4
C-H   COc1cc[c]nc1C(=O)O + [H] (hydrogen atom)    110.1
C-O   C[O] (methoxy radical) + O=C(O)c1[c]cccn1   99.9
C-H   [CH2]Oc1cccnc1C(=O)O + [H] (hydrogen atom)  98.3
C-C   COc1[c]nccc1 + O=[C]O                       96.7
C-O   [CH3] (methyl radical) + [O]c1cccnc1C(=O)O  70.3

### CP(C)C(c1ncnc(F)n1)C(F)F

bond  radicals formed                                     bond dissociation enthalpy (kcal/mol)
C-F   CP(C)C(c1n[c]ncn1)C(F)F + [F] (fluorine atom)       129.3
C-F   CP(C)C([CH]F)c1ncnc(F)n1 + [F] (fluorine atom)      119.6
C-H   CP(C)C(c1n[c]nc(F)n1)C(F)F + [H] (hydrogen atom)    109.5
C-H   CP(C)C([C](F)F)c1ncnc(F)n1 + [H] (hydrogen atom)    102.3
C-C   CP(C)[CH]C(F)F + Fc1n[c]ncn1                        99.4
C-H   [CH2]P(C)C(c1ncnc(F)n1)C(F)F + [H] (hydrogen atom)  98.0
C-H   CP(C)[C](c1ncnc(F)n1)C(F)F + [H] (hydrogen atom)    87.3
C-C   CP(C)[CH]c1ncnc(F)n1 + F[CH]F                       79.3
C-P   [CH3] (methyl radical) + C[P]C(c1ncnc(F)n1)C(F)F    74.8
C-P   C[P]C + Fc1ncnc([CH]C(F)F)n1                        66.8

### CC(=O)c1oc(S(C)(=O)=O)cc1CO

bond  radicals formed                                           bond dissociation enthalpy (kcal/mol)
C-H   CC(=O)c1oc(S(C)(=O)=O)[c]c1CO + [H] (hydrogen atom)       122.0
C-C   CC(=O)c1[c]cc(S(C)(=O)=O)o1 + [CH2]O                      110.7
C-C   C[C]=O (acetyl radical) + CS(=O)(=O)c1cc(CO)[c]o1         109.0
O-H   CC(=O)c1oc(S(C)(=O)=O)cc1C[O] + [H] (hydrogen atom)       107.1
C-H   [CH2]S(=O)(=O)c1cc(CO)c(C(C)=O)o1 + [H] (hydrogen atom)   104.2
C-H   [CH2]C(=O)c1oc(S(C)(=O)=O)cc1CO + [H] (hydrogen atom)     96.2
C-C   [CH3] (methyl radical) + CS(=O)(=O)c1cc(CO)c([C]=O)o1     90.0
C-S   CC(=O)c1o[c]cc1CO + C[S](=O)=O                            84.6
C-O   [CH2]c1cc(S(C)(=O)=O)oc1C(C)=O + [OH] (hydroxyl radical)  82.6
C-H   CC(=O)c1oc(S(C)(=O)=O)cc1[CH]O + [H] (hydrogen atom)      74.4
C-S   CC(=O)c1oc([S](=O)=O)cc1CO + [CH3] (methyl radical)       73.6